Calculated dissociation curves (isolated molecules, molecules kept rigid in the shapes that they have in contact, zero with the same shapes far apart, ±0.1 kcal/mol):

ClCC1=CCC1 and uracil, O=c1cc[nH]c(=O)[nH]1, C···H

distance (Å)  energy (kcal/mol)
1.97          -2.3
2.17          -5.7
2.37          -6.4
2.57          -6.1
2.77          -5.2
3.07          -3.9
3.37          -2.7
3.87          -1.5
4.37          -0.8
5.37          -0.2
6.37          0.0
8.37          0.1

CS[C@@H]1C=C1[SiH3] and ethylene, C=C, Si···C

distance (Å)  energy (kcal/mol)
3.30          -1.9
3.50          -2.7
3.70          -2.9
3.90          -2.8
4.10          -2.5
4.40          -2.1
4.70          -1.6
5.20          -1.0
5.70          -0.6
6.70          -0.2
7.70          -0.1
9.70          0.0

C=C(O)CN and acetaldehyde, CC=O, C···C

distance (Å)  energy (kcal/mol)
2.79          -4.0
2.99          -6.9
3.19          -7.6
3.39          -7.2
3.59          -6.4
3.89          -5.0
4.19          -3.9
4.69          -2.5
5.19          -1.7
6.19          -0.8
7.19          -0.5
9.19          -0.2

N[C@@H]1C=N1 and chloroform, ClC(Cl)Cl, C···Cl

distance (Å)  energy (kcal/mol)
3.28          -2.9
3.48          -5.6
3.68          -6.2
3.88          -5.9
4.08          -5.2
4.38          -4.0
4.68          -3.0
5.18          -1.8
5.68          -1.1
6.68          -0.5
7.68          -0.2
9.68          -0.1

formamide, NC=O and 2-pyridone, O=c1cccc[nH]1, O···H

distance (Å)  energy (kcal/mol)
1.38          -6.5
1.58          -17.1
1.78          -19.4
1.98          -18.2
2.18          -15.8
2.48          -12.1
2.78          -9.1
3.28          -5.7
3.78          -3.7
4.78          -1.8
5.78          -1.0
7.78          -0.4

C=CC(=C)N and aniline, Nc1ccccc1, C···C

distance (Å)  energy (kcal/mol)
2.99          -3.1
3.19          -5.9
3.39          -6.5
3.59          -6.1
3.79          -5.4
4.09          -4.2
4.39          -3.2
4.89          -2.0
5.39          -1.2
6.39          -0.5
7.39          -0.3
9.39          -0.1